Bonds broken and formed (computed, gas phase, 298.15 K, bond dissociation enthalpies in kJ/mol, ±2 kJ/mol)

CC#CCC(Cl)OC(C)=O + C → CC#CC + CC(=O)OC(C)Cl: ΔH 5 kJ/mol
  broken: C-C in CC#CCC(Cl)OC(C)=O 521, C-H in C 438
  formed: C-C in CC#CC 524, C-H in CC(=O)OC(C)Cl 430